Computed bond strengths (isolated molecules, 298.15 K, from a machine-learned potential, ±2 kJ/mol)

CSc1ccc2nc(C=O)[nH]c2c1

| bond | radicals formed | bond dissociation enthalpy (kJ/mol) |
| --- | --- | --- |
| C-S | [CH3] + O=Cc1nc2ccc([S])cc2[nH]1 | 276 |
| C-S | C[S] + O=Cc1nc2cc[c]cc2[nH]1 | 359 |
| C-C | CSc1ccc2n[c][nH]c2c1 + [CH]=O | 434 |
| C-H | [CH2]Sc1ccc2nc(C=O)[nH]c2c1 + [H] | 391 |
| C-H | CSc1[c]cc2nc(C=O)[nH]c2c1 + [H] | 469 |
| C-H | CSc1c[c]c2nc(C=O)[nH]c2c1 + [H] | 480 |
| C-H | CSc1ccc2nc([C]=O)[nH]c2c1 + [H] | 396 |
| N-H | CSc1ccc2c(c1)[N]C(C=O)=N2 + [H] | 411 |
| C-H | CSc1[c]c2[nH]c(C=O)nc2cc1 + [H] | 471 |

CSc1ccc2nc(CN)[nH]c2c1

| bond | radicals formed | bond dissociation enthalpy (kJ/mol) |
| --- | --- | --- |
| C-S | [CH3] + NCc1nc2ccc([S])cc2[nH]1 | 271 |
| C-S | C[S] + NCc1nc2cc[c]cc2[nH]1 | 361 |
| C-C | CSc1ccc2n[c][nH]c2c1 + [CH2]N | 434 |
| C-N | [CH2]c1nc2ccc(SC)cc2[nH]1 + [NH2] | 317 |
| C-H | [CH2]Sc1ccc2nc(CN)[nH]c2c1 + [H] | 390 |
| C-H | CSc1[c]cc2nc(CN)[nH]c2c1 + [H] | 471 |
| C-H | CSc1c[c]c2nc(CN)[nH]c2c1 + [H] | 478 |
| C-H | CSc1ccc2nc([CH]N)[nH]c2c1 + [H] | 349 |
| N-H | CSc1ccc2nc(C[NH])[nH]c2c1 + [H] | 418 |
| N-H | CSc1ccc2c(c1)[N]C(CN)=N2 + [H] | 399 |
| C-H | CSc1[c]c2[nH]c(CN)nc2cc1 + [H] | 473 |